## Reaction enthalpies from bond strengths (calculated, gas phase, 298.15 K, bond dissociation enthalpies in kJ/mol, ±2 kJ/mol)

CC(C)(C)C1CC(=O)N(CO)C1 + OO (hydrogen peroxide) → OCO + CC(C)(C)C1CC(=O)N(O)C1: ΔH -93.0 kJ/mol
  broken: C-N in CC(C)(C)C1CC(=O)N(CO)C1 402.6, O-O in OO (hydrogen peroxide) 209.5
  formed: C-O in OCO 412.8, N-O in CC(C)(C)C1CC(=O)N(O)C1 292.3

CC(C)(C)C1CC(=O)N(F)C1 + N (ammonia) → NC1CC(=O)N(F)C1 + CC(C)C (isobutane): ΔH 42.8 kJ/mol
  broken: C-C in CC(C)(C)C1CC(=O)N(F)C1 357.4, N-H in N (ammonia) 448.6
  formed: C-N in NC1CC(=O)N(F)C1 358.3, C-H in CC(C)C (isobutane) 404.9